## Computed proton affinities (isolated molecules, 298.15 K, from a machine-learned potential, ±2 kJ/mol)

### CN(C)c1ccc2c(CO)c[nH]c2c1

ion formed,atom,proton affinity (kJ/mol)
C[NH+](C)c1ccc2c(CO)c[nH]c2c1,N,965

### CN(C)c1ccc2c(Cl)c[nH]c2c1

ion formed,atom,proton affinity (kJ/mol)
C[NH+](C)c1ccc2c(Cl)c[nH]c2c1,N,954

### CN(C)c1ccc2c(N)c[nH]c2c1

ion formed,atom,proton affinity (kJ/mol)
C[NH+](C)c1ccc2c(N)c[nH]c2c1,N,971
CN(C)c1ccc2c([NH3+])c[nH]c2c1,N,927